Calculated bond strengths of C#Cc1cccnc1OC (gas phase, 298.15 K, from a machine-learned potential, ±2 kJ/mol)

bond: radicals formed | bond dissociation enthalpy (kJ/mol)
- C-C: [C]#C + COc1[c]cccn1 | 588
- C-O: C#Cc1[c]nccc1 + C[O] | 439
- C-O: C#Cc1cccnc1[O] + [CH3] | 302
- C-H: [C]#Cc1cccnc1OC + [H] | 545
- C-H: C#Cc1[c]ccnc1OC + [H] | 476
- C-H: C#Cc1c[c]cnc1OC + [H] | 480
- C-H: C#Cc1cc[c]nc1OC + [H] | 453
- C-H: C#Cc1cccnc1O[CH2] + [H] | 413